# Calculated conformers (gas phase, atoms numbered as in the SMILES, hydrogens last, ±0.4 kJ/mol)

## SCCc1cccc(-c2ccccc2)c1

| conformer | shape | energy above the lowest (kJ/mol) |
| --- | --- | --- |
| 1 | H16-S1-C2-C3 -61°; S1-C2-C3-C4 66°; C2-C3-C4-C5 73°; C7-C8-C9-C10 -38° | 0.0 |
| 2 | H16-S1-C2-C3 62°; S1-C2-C3-C4 -66°; C2-C3-C4-C5 101°; C7-C8-C9-C10 141° | 0.0 |
| 3 | H16-S1-C2-C3 60°; S1-C2-C3-C4 -65°; C2-C3-C4-C5 108°; C7-C8-C9-C10 39° | 0.1 |
| 4 | H16-S1-C2-C3 -64°; S1-C2-C3-C4 -177°; C2-C3-C4-C5 86°; C7-C8-C9-C10 141° | 2.5 |
| 5 | H16-S1-C2-C3 -63°; S1-C2-C3-C4 -177°; C2-C3-C4-C5 -87°; C7-C8-C9-C10 -141° | 2.6 |

## SCCc1cccc(Br)c1

| conformer | shape | energy above the lowest (kJ/mol) |
| --- | --- | --- |
| 1 | H11-S1-C2-C3 62°; S1-C2-C3-C4 -66°; C2-C3-C4-C5 104° | 0.0 |
| 2 | H11-S1-C2-C3 -63°; S1-C2-C3-C4 67°; C2-C3-C4-C5 74° | 0.2 |
| 3 | H11-S1-C2-C3 -63°; S1-C2-C3-C4 -178°; C2-C3-C4-C5 90° | 2.5 |
| 4 | H11-S1-C2-C3 -68°; S1-C2-C3-C4 -65°; C2-C3-C4-C5 100° | 4.9 |
| 5 | H11-S1-C2-C3 180°; S1-C2-C3-C4 -180°; C2-C3-C4-C5 89° | 5.2 |

19
SCCc1cccc(Br)c1 conformer 1, 0.0 kJ/mol
S 0.202 -2.983 0.702
C -1.321 -2.003 0.611
C -1.356 -1.009 -0.549
C -0.330 0.081 -0.404
C 0.845 0.075 -1.153
C 1.803 1.068 -0.978
C 1.606 2.083 -0.049
C 0.432 2.084 0.693
Br 0.137 3.462 1.952
C -0.532 1.101 0.528
H 1.034 -1.953 0.896
H -1.476 -1.493 1.560
H -2.114 -2.740 0.496
H -1.196 -1.545 -1.484
H -2.354 -0.565 -0.587
H 1.008 -0.712 -1.877
H 2.709 1.055 -1.567
H 2.341 2.861 0.094
H -1.439 1.133 1.116

19
SCCc1cccc(Br)c1 conformer 2, 0.2 kJ/mol
S 2.442 -0.502 -1.756
C 1.434 1.003 -1.762
C -0.065 0.752 -1.609
C -0.418 0.197 -0.257
C -0.401 1.020 0.871
C -0.677 0.504 2.130
C -0.981 -0.845 2.289
C -1.001 -1.655 1.164
Br -1.421 -3.489 1.351
C -0.722 -1.154 -0.101
H 2.131 -0.894 -0.515
H 1.640 1.466 -2.726
H 1.793 1.679 -0.987
H -0.393 0.064 -2.389
H -0.588 1.699 -1.760
H -0.172 2.072 0.759
H -0.662 1.152 2.995
H -1.202 -1.257 3.262
H -0.737 -1.811 -0.959

19
SCCc1cccc(Br)c1 conformer 3, 2.5 kJ/mol
S 3.579 -1.281 1.255
C 1.875 -0.683 1.106
C 1.441 -0.428 -0.334
C 0.037 0.111 -0.386
C -0.203 1.483 -0.333
C -1.503 1.975 -0.325
C -2.587 1.105 -0.370
C -2.340 -0.259 -0.424
Br -3.797 -1.461 -0.496
C -1.048 -0.764 -0.432
H 3.393 -2.430 0.594
H 1.853 0.246 1.676
H 1.198 -1.380 1.596
H 1.503 -1.361 -0.896
H 2.135 0.274 -0.797
H 0.633 2.169 -0.303
H -1.678 3.041 -0.286
H -3.601 1.476 -0.367
H -0.887 -1.833 -0.479

19
SCCc1cccc(Br)c1 conformer 4, 4.9 kJ/mol
S 2.249 -1.460 1.386
C 2.392 -0.077 0.221
C 1.295 0.980 0.358
C -0.071 0.457 0.012
C -0.978 0.076 0.998
C -2.222 -0.442 0.654
C -2.582 -0.590 -0.680
C -1.674 -0.206 -1.657
Br -2.147 -0.384 -3.479
C -0.431 0.313 -1.329
H 2.520 -0.750 2.487
H 2.347 -0.538 -0.765
H 3.375 0.375 0.329
H 1.297 1.371 1.377
H 1.544 1.810 -0.307
H -0.706 0.180 2.039
H -2.917 -0.735 1.428
H -3.545 -0.990 -0.958
H 0.252 0.611 -2.114

## SCCc1cccc(Cc2ccccc2)c1

| conformer | shape | energy above the lowest (kJ/mol) |
| --- | --- | --- |
| 1 | H17-S1-C2-C3 -61°; S1-C2-C3-C4 65°; C2-C3-C4-C5 -104°; C7-C8-C9-C10 119°; C8-C9-C10-C11 -62° | 0.0 |
| 2 | H17-S1-C2-C3 -61°; S1-C2-C3-C4 65°; C2-C3-C4-C5 -104°; C7-C8-C9-C10 116°; C8-C9-C10-C11 -41° | 0.1 |
| 3 | H17-S1-C2-C3 62°; S1-C2-C3-C4 -65°; C2-C3-C4-C5 -74°; C7-C8-C9-C10 58°; C8-C9-C10-C11 71° | 0.3 |
| 4 | H17-S1-C2-C3 -61°; S1-C2-C3-C4 66°; C2-C3-C4-C5 76°; C7-C8-C9-C10 119°; C8-C9-C10-C11 114° | 0.6 |
| 5 | H17-S1-C2-C3 -60°; S1-C2-C3-C4 66°; C2-C3-C4-C5 74°; C7-C8-C9-C10 109°; C8-C9-C10-C11 108° | 1.0 |

## Sc1cccc(CCCc2ccccc2)c1

| conformer | shape | energy above the lowest (kJ/mol) |
| --- | --- | --- |
| 1 | H17-S1-C2-C3 178°; C5-C6-C7-C8 -67°; C6-C7-C8-C9 -57°; C7-C8-C9-C10 -58°; C8-C9-C10-C11 122° | 0.0 |
| 2 | H17-S1-C2-C3 -1°; C5-C6-C7-C8 64°; C6-C7-C8-C9 61°; C7-C8-C9-C10 61°; C8-C9-C10-C11 61° | 0.4 |
| 3 | H17-S1-C2-C3 2°; C5-C6-C7-C8 116°; C6-C7-C8-C9 -61°; C7-C8-C9-C10 -60°; C8-C9-C10-C11 116° | 1.7 |
| 4 | H17-S1-C2-C3 -177°; C5-C6-C7-C8 -116°; C6-C7-C8-C9 61°; C7-C8-C9-C10 61°; C8-C9-C10-C11 -118° | 1.8 |
| 5 | H17-S1-C2-C3 -5°; C5-C6-C7-C8 107°; C6-C7-C8-C9 -63°; C7-C8-C9-C10 178°; C8-C9-C10-C11 -93° | 4.0 |

## c1ccc(CCC2CC2)cc1

| conformer | shape | energy above the lowest (kJ/mol) |
| --- | --- | --- |
| 1 | C3-C4-C5-C6 101°; C4-C5-C6-C7 -64°; C5-C6-C7-C8 -81° | 0.0 |
| 2 | C3-C4-C5-C6 89°; C4-C5-C6-C7 -179°; C5-C6-C7-C8 -155° | 0.8 |
| 3 | C3-C4-C5-C6 99°; C4-C5-C6-C7 -65°; C5-C6-C7-C8 157° | 0.9 |
| 4 | C3-C4-C5-C6 -175°; C4-C5-C6-C7 179°; C5-C6-C7-C8 154° | 5.5 |

## C#CCCc1cccc(Br)c1

| conformer | shape | energy above the lowest (kJ/mol) |
| --- | --- | --- |
| 1 | C2-C3-C4-C5 -180°; C3-C4-C5-C6 89° | 0.0 |
| 2 | C2-C3-C4-C5 64°; C3-C4-C5-C6 85° | 0.1 |
| 3 | C2-C3-C4-C5 -65°; C3-C4-C5-C6 94° | 0.3 |